Calculated conformers (gas phase, atoms numbered as in the SMILES, hydrogens last, ±0.4 kJ/mol)

C=Cc1ccc(C(C)=O)s1:

conformer,shape,relative energy (kJ/mol)
1,C1-C2-C3-C4 -180°; C5-C6-C7-C8 0°,0.0
2,C1-C2-C3-C4 -180°; C5-C6-C7-C8 -180°,3.2
3,C1-C2-C3-C4 0°; C5-C6-C7-C8 0°,4.2
4,C1-C2-C3-C4 0°; C5-C6-C7-C8 180°,7.2

C=Cc1ccc(CCl)s1:

conformer,shape,relative energy (kJ/mol)
1,C1-C2-C3-C4 178°; C5-C6-C7-Cl8 104°,0.0
2,C1-C2-C3-C4 -4°; C5-C6-C7-Cl8 101°,5.1